Computed geometry (isolated molecules, Å, at the energy minimum):

18
C7H10O
O -2.5857 2.1337 1.9432
C -0.2127 0.7949 -0.2576
H -3.3396 1.6013 0.1617
C -1.2150 1.6477 0.0226
H -1.7905 1.9956 2.4619
C -0.1694 -0.6139 0.0865
H 3.9506 -1.7593 -1.6371
H -2.5512 0.2778 1.0106
H -1.1111 2.6819 -0.2831
H 0.7522 -2.4883 0.1274
H 2.9379 -3.0552 -0.7939
H -1.0188 -1.0249 0.6151
C -2.4732 1.3377 0.7668
C 2.0772 -1.1281 -0.8890
C 3.0420 -2.0289 -1.1202
H 2.2204 -0.1119 -1.2315
C 0.8475 -1.4575 -0.1941
H 0.6395 1.1974 -0.7895
SMILES: C=C/C=C\C=C/CO